## Calculated bond lengths and angles (isolated molecules, atoms numbered as in the SMILES, hydrogens last)

### O=C(O)/C(=N/C1(OC(F)(F)F)CCSCC1)c1ccncn1

bond: length (Å)
O1=C2: 1.200
C2-O3: 1.329
C2-C4: 1.525
C4=N5: 1.271
N5-C6: 1.450
C6-O7: 1.453
O7-C8: 1.341
C8-F9: 1.339
C8-F10: 1.324
C8-F11: 1.336
C6-C12: 1.529
C12-C13: 1.519
C13-S14: 1.804
S14-C15: 1.804
C15-C16: 1.523
C4-C17: 1.493
C17:C18: 1.387
C18:C19: 1.387
C19:N20: 1.334
N20:C21: 1.332
C21:N22: 1.332
C16-C6: 1.530
N22:C17: 1.335
O3-H23: 0.975
C12-H24: 1.090
C12-H25: 1.090
C13-H26: 1.090
C13-H27: 1.088
C15-H28: 1.087
C15-H29: 1.089
C16-H30: 1.089
C16-H31: 1.091
C18-H32: 1.079
C19-H33: 1.082
C21-H34: 1.081

angle: value (degrees)
O1-C2-O3: 123.8
O1-C2-C4: 122.4
O3-C2-C4: 113.9
C2-C4-N5: 114.5
C2-C4-C17: 115.5
N5-C4-C17: 130.0
C4-N5-C6: 126.6
N5-C6-O7: 113.3
N5-C6-C12: 107.1
N5-C6-C16: 107.1
O7-C6-C12: 104.3
O7-C6-C16: 112.3
C12-C6-C16: 112.7
C6-O7-C8: 121.4

### C#Cc1c[nH]c2cc(OC)ccc12

bond: length (Å)
C1#C2: 1.208
C2-C3: 1.418
C3:C4: 1.372
C4:N5: 1.374
N5:C6: 1.374
C6:C7: 1.400
C7:C8: 1.385
C8-O9: 1.362
O9-C10: 1.412
C8:C11: 1.412
C11:C12: 1.376
C12:C13: 1.402
C13:C3: 1.440
C13:C6: 1.402
C1-H14: 1.061
C4-H15: 1.075
N5-H16: 1.002
C7-H17: 1.079
C10-H18: 1.092
C10-H19: 1.085
C10-H20: 1.092
C11-H21: 1.080
C12-H22: 1.081

angle: value (degrees)
C1-C2-C3: 178.2
C2-C3-C4: 126.8
C2-C3-C13: 126.5
C4-C3-C13: 106.7
C3-C4-N5: 109.2
C4-N5-C6: 109.5
N5-C6-C7: 129.4
N5-C6-C13: 107.5
C7-C6-C13: 123.1
C6-C7-C8: 116.5
C7-C8-O9: 123.9
C7-C8-C11: 121.5
O9-C8-C11: 114.6
C8-O9-C10: 116.7

### O=[N+]([O-])C=C=CBr

bond: length (Å)
O1=N2: 1.223
N2-O3: 1.218
N2-C4: 1.465
C4=C5: 1.305
C5=C6: 1.299
C6-Br7: 1.880
C4-H8: 1.077
C6-H9: 1.079

angle: value (degrees)
O1-N2-O3: 126.0
O1-N2-C4: 115.4
O3-N2-C4: 118.6
N2-C4-C5: 120.1
C4-C5-C6: 179.8
C5-C6-Br7: 121.7

### N#CN1CCC(C=O)CC1

bond: length (Å)
N1#C2: 1.162
C2-N3: 1.341
N3-C4: 1.467
C4-C5: 1.517
C5-C6: 1.531
C6-C7: 1.506
C7=O8: 1.206
C6-C9: 1.520
C9-C10: 1.517
C10-N3: 1.469
C4-H11: 1.097
C4-H12: 1.087
C5-H13: 1.092
C5-H14: 1.091
C6-H15: 1.099
C7-H16: 1.106
C9-H17: 1.091
C9-H18: 1.089
C10-H19: 1.097
C10-H20: 1.087

angle: value (degrees)
N1-C2-N3: 178.2
C2-N3-C4: 114.8
C2-N3-C10: 115.0
C4-N3-C10: 114.2
N3-C4-C5: 109.3
C4-C5-C6: 110.3
C5-C6-C7: 109.9
C5-C6-C9: 110.7
C7-C6-C9: 112.6
C6-C7-O8: 124.5
C6-C9-C10: 110.6
C9-C10-N3: 109.5